**Reaction enthalpies from bond strengths, computed (isolated molecules, 298.15 K, bond dissociation enthalpies in kJ/mol, machine-learned potential, ±2 kJ/mol)**

COC(=O)N1CCC(F)C1 + hydrogen fluoride (F) → fluoromethane (CF) + O=C(O)N1CCC(F)C1: ΔH 14.1 kJ/mol
  broken: C-O in COC(=O)N1CCC(F)C1 362.7, F-H in hydrogen fluoride (F) 570.3
  formed: C-F in fluoromethane (CF) 461.5, O-H in O=C(O)N1CCC(F)C1 457.4

CN(C)CC=CCF + methane (C) → CCN(C)C + C=CCF: ΔH 23.1 kJ/mol
  broken: C-C in CN(C)CC=CCF 392.1, C-H in methane (C) 438.0
  formed: C-C in CCN(C)C 339.8, C-H in C=CCF 467.2

C=Cc1cc(C)nc(C(=O)OC)c1 + chlorine (ClCl) → C=Cc1cc(C(=O)OC)nc(C)c1Cl + hydrogen chloride (Cl): ΔH -119.7 kJ/mol
  broken: C-H in C=Cc1cc(C)nc(C(=O)OC)c1 470.6, Cl-Cl in chlorine (ClCl) 242.0
  formed: C-Cl in C=Cc1cc(C(=O)OC)nc(C)c1Cl 401.2, H-Cl in hydrogen chloride (Cl) 431.1

Fc1c[nH]c2cc(Cc3ccccc3)ccc12 + methane (C) → CCc1ccc2c(F)c[nH]c2c1 + benzene (c1ccccc1): ΔH 22.1 kJ/mol
  broken: C-C in Fc1c[nH]c2cc(Cc3ccccc3)ccc12 375.2, C-H in methane (C) 438.0
  formed: C-C in CCc1ccc2c(F)c[nH]c2c1 320.1, C-H in benzene (c1ccccc1) 471.0